Geometry and vibrations, calculated (gas phase, Å, at the energy minimum)

OB(O)/C=C/[C@H]1C[C@@H]2OCO[C@]2(O)[C@H]1C(F)F, C9H13BF2O5:

30
OB(O)/C=C/[C@H]1C[C@@H]2OCO[C@]2(O)[C@H]1C(F)F C9H13BF2O5
O 1.018 -1.688 4.245
B -0.256 -1.446 3.808
O -1.279 -1.666 4.679
C -0.601 -0.934 2.378
C 0.252 -0.999 1.348
C -0.032 -0.564 -0.055
C -1.358 0.159 -0.288
C -1.244 0.662 -1.712
O -1.620 -0.357 -2.631
C -0.677 -0.265 -3.664
O 0.560 -0.042 -3.018
C 0.271 0.860 -1.972
O 0.481 2.187 -2.337
C 1.021 0.363 -0.717
C 1.501 1.499 0.158
F 2.461 2.206 -0.515
F 2.116 1.015 1.268
H 1.689 -1.435 3.611
H -0.959 -1.970 5.531
H -1.592 -0.528 2.205
H 1.237 -1.433 1.495
H -0.039 -1.461 -0.682
H -1.459 1.004 0.396
H -2.226 -0.484 -0.161
H -1.791 1.583 -1.917
H -0.634 -1.205 -4.204
H -0.910 0.573 -4.329
H 1.427 2.353 -2.376
H 1.911 -0.189 -1.018
H 0.733 2.202 0.474

Vibrational wavenumbers, cm⁻¹: 30, 35, 53, 81, 85, 129, 136, 185, 200, 208, 269, 275, 307, 337, 344, 402, 429, 442, 466, 488, 511, 523, 548, 574, 608, 644, 674, 690, 715, 757, 827, 845, 878, 890, 897, 994, 1012, 1018, 1023, 1027, 1036, 1059, 1075, 1088, 1090, 1112, 1141, 1142, 1157, 1190, 1198, 1226, 1251, 1259, 1268, 1293, 1305, 1332, 1334, 1349, 1372, 1376, 1382, 1402, 1411, 1424, 1430, 1451, 1491, 1548, 1690, 3013, 3025, 3051, 3077, 3086, 3115, 3118, 3125, 3151, 3153, 3819, 3856, 3885
Zero-point energy: 147.1 kcal/mol
Entropy at 298.15 K (vibrations below 60 cm^-1 counted as 60): 529.8 J/(mol K)
Rotational constants (GHz): 0.782, 0.271, 0.219

CC(=O)NCC1CCCC1, C8H15NO:

25
CC(=O)NCC1CCCC1 C8H15NO
C -3.460 -1.522 0.984
C -2.512 -0.994 -0.066
O -2.305 -1.590 -1.109
N -1.904 0.184 0.230
C -0.903 0.757 -0.650
C 0.486 0.180 -0.441
C 1.092 0.454 0.934
C 2.591 0.164 0.753
C 2.873 0.356 -0.759
C 1.533 0.779 -1.376
H -2.998 -2.379 1.471
H -4.365 -1.865 0.491
H -3.715 -0.781 1.740
H -2.050 0.586 1.136
H -0.883 1.836 -0.484
H -1.231 0.574 -1.672
H 0.435 -0.900 -0.605
H 0.940 1.511 1.179
H 0.642 -0.138 1.731
H 3.205 0.816 1.373
H 2.813 -0.860 1.051
H 3.656 1.089 -0.943
H 3.205 -0.583 -1.200
H 1.437 1.869 -1.359
H 1.418 0.455 -2.410

Vibrational wavenumbers, cm⁻¹: 14, 38, 53, 63, 73, 155, 215, 299, 331, 410, 414, 479, 572, 616, 627, 666, 766, 827, 838, 893, 905, 945, 976, 984, 999, 1025, 1057, 1061, 1090, 1140, 1142, 1208, 1212, 1241, 1262, 1280, 1296, 1303, 1330, 1336, 1342, 1360, 1390, 1404, 1415, 1475, 1480, 1490, 1495, 1501, 1502, 1526, 1555, 1746, 3012, 3018, 3035, 3049, 3056, 3056, 3066, 3088, 3096, 3100, 3111, 3118, 3135, 3154, 3665
Zero-point energy: 140.9 kcal/mol
Entropy at 298.15 K (vibrations below 60 cm^-1 counted as 60): 444.7 J/(mol K)
Rotational constants (GHz): 3.004, 0.634, 0.597

N#C/C=C/c1ccc(F)cc1, C9H6FN:

17
N#C/C=C/c1ccc(F)cc1 C9H6FN
N 3.609 -0.816 3.372
C 2.635 -0.595 2.785
C 1.425 -0.317 2.082
C 1.383 -0.318 0.740
C 0.209 -0.049 -0.087
C 0.345 -0.115 -1.477
C -0.731 0.128 -2.320
C -1.951 0.440 -1.751
F -2.999 0.678 -2.550
C -2.129 0.518 -0.378
C -1.044 0.273 0.447
H 0.558 -0.108 2.692
H 2.298 -0.540 0.203
H 1.309 -0.360 -1.903
H -0.636 0.077 -3.394
H -3.100 0.769 0.021
H -1.182 0.335 1.517

Vibrational wavenumbers, cm⁻¹: 35, 77, 98, 185, 222, 342, 350, 414, 417, 470, 498, 541, 570, 645, 722, 801, 824, 828, 864, 873, 957, 977, 992, 1020, 1033, 1117, 1181, 1230, 1278, 1294, 1324, 1331, 1353, 1448, 1553, 1635, 1656, 1676, 2272, 3170, 3187, 3194, 3203, 3219, 3221
Zero-point energy: 77.6 kcal/mol
Entropy at 298.15 K (vibrations below 60 cm^-1 counted as 60): 402.8 J/(mol K)
Rotational constants (GHz): 5.047, 0.440, 0.405